## Computed proton affinity by substituent (gas phase, 298.15 K, from a machine-learned potential, ±2 kJ/mol)

substituent: molecule, product, proton affinity (kJ/mol)
- azido: [N-]=[N+]=NCC(=O)OCCl, [N-]=[N+]=NCC(=O)[OH+]CCl, 729
- hydroxy: O=C(CO)OCCl, O=C(CO)[OH+]CCl, 730
- bromo: O=C(CBr)OCCl, O=C(CBr)[OH+]CCl, 712
- hydroperoxy: O=C(COO)OCCl, O=C(COO)[OH+]CCl, 742
- cyano: N#CCC(=O)OCCl, N#CCC(=O)[OH+]CCl, 682
- ethynyl: C#CCC(=O)OCCl, C#CCC(=O)[OH+]CCl, 731
- methylthio: CSCC(=O)OCCl, CSCC(=O)[OH+]CCl, 753
- fluoro: O=C(CF)OCCl, O=C(CF)[OH+]CCl, 705
- trifluoromethyl: O=C(CC(F)(F)F)OCCl, O=C(CC(F)(F)F)[OH+]CCl, 694
- chloro: O=C(CCl)OCCl, O=C(CCl)[OH+]CCl, 710
- phenyl: O=C(Cc1ccccc1)OCCl, O=C(Cc1ccccc1)[OH+]CCl, 761
- methoxy: COCC(=O)OCCl, COCC(=O)[OH+]CCl, 756
- trifluoromethoxy: O=C(COC(F)(F)F)OCCl, O=C(COC(F)(F)F)[OH+]CCl, 704